Deprotonation enthalpy by substituent (calculated, isolated molecules, 298.15 K, from a machine-learned potential, ±2 kJ/mol):

substituent: molecule | product | deprotonation enthalpy (kJ/mol)
- amino: CNc1cccc(N)c1 | C[N-]c1cccc(N)c1 | 1531.8
- dimethylamino: CNc1cccc(N(C)C)c1 | C[N-]c1cccc(N(C)C)c1 | 1529.6
- ethynyl: C#Cc1cccc(NC)c1 | C#Cc1cccc([N-]C)c1 | 1508.3
- acetoxy: CNc1cccc(OC(C)=O)c1 | C[N-]c1cccc(OC(C)=O)c1 | 1496.9
- hydroxymethyl: CNc1cccc(CO)c1 | C[N-]c1cccc(CO)c1 | 1510.3